Conformers of C[Si](C)(C)c1cc(CO[C@]23CCC[C@H]2C[C@H](O)CC3)nnn1, calculated (isolated molecules, atoms numbered as in the SMILES, hydrogens last, ±0.4 kJ/mol):

conformer	shape	ΔE (kJ/mol)
1	C1-Si2-C5-C6 -121°; C6-C7-C8-O9 -48°; C7-C8-O9-C10 -99°; C8-O9-C10-C11 -63°; C15-C16-O17-H45 -67°; hydrogen bond O17-H···O9 1.99 Å	0.0
2	C1-Si2-C5-C6 -9°; C6-C7-C8-O9 -50°; C7-C8-O9-C10 -99°; C8-O9-C10-C11 -65°; C15-C16-O17-H45 -67°; hydrogen bond O17-H···O9 1.99 Å	0.1
3	C1-Si2-C5-C6 1°; C6-C7-C8-O9 1°; C7-C8-O9-C10 174°; C8-O9-C10-C11 -64°; C15-C16-O17-H45 -74°; hydrogen bond O17-H···O9 1.99 Å	0.4
4	C1-Si2-C5-C6 1°; C6-C7-C8-O9 -33°; C7-C8-O9-C10 158°; C8-O9-C10-C11 50°; C15-C16-O17-H45 171°	9.2
5	C1-Si2-C5-C6 -120°; C6-C7-C8-O9 2°; C7-C8-O9-C10 175°; C8-O9-C10-C11 -65°; C15-C16-O17-H45 65°	9.6